# Conformers of CCOC(=O)CC(F)(F)F (calculated, gas phase, atoms numbered as in the SMILES, hydrogens last, from a machine-learned potential, ±0.4 kJ/mol)

conformer: shape | relative energy (kJ/mol)
1: C1-C2-O3-C4 180°; C2-O3-C4-O5 0°; O3-C4-C6-C7 180°; C4-C6-C7-F8 -180° | 0.00
2: C1-C2-O3-C4 82°; C2-O3-C4-O5 4°; O3-C4-C6-C7 92°; C4-C6-C7-F8 60° | 0.16
3: C1-C2-O3-C4 83°; C2-O3-C4-O5 1°; O3-C4-C6-C7 179°; C4-C6-C7-F8 -61° | 0.21
4: C1-C2-O3-C4 -83°; C2-O3-C4-O5 1°; O3-C4-C6-C7 89°; C4-C6-C7-F8 180° | 1.05
5: C1-C2-O3-C4 -178°; C2-O3-C4-O5 0°; O3-C4-C6-C7 126°; C4-C6-C7-F8 67° | 1.33